Geometry and vibrations of FC(F)[C@@H](NC1CNCNC1)c1cccc2ccccc12, C16H19F2N3, calculated (gas phase, Å, at the energy minimum)

Frequencies (harmonic, cm-1): 22, 31, 44, 68, 81, 95, 138, 158, 172, 180, 240, 249, 273, 314, 336, 382, 404, 424, 440, 455, 476, 485, 506, 527, 528, 548, 576, 597, 643, 659, 708, 738, 743, 774, 783, 797, 804, 812, 864, 874, 900, 907, 928, 939, 951, 971, 984, 993, 998, 1021, 1034, 1048, 1084, 1094, 1100, 1103, 1118, 1139, 1153, 1162, 1166, 1168, 1186, 1193, 1196, 1211, 1230, 1267, 1268, 1283, 1290, 1307, 1324, 1348, 1357, 1367, 1374, 1392, 1400, 1412, 1422, 1431, 1436, 1470, 1476, 1491, 1497, 1498, 1504, 1516, 1524, 1556, 1628, 1640, 1671, 2851, 2941, 2951, 3030, 3080, 3096, 3100, 3108, 3110, 3174, 3176, 3186, 3188, 3202, 3203, 3218, 3523, 3549, 3552
Zero-point energy: 9.132 eV
Entropy at 298.15 K (vibrations below 60 cm^-1 counted as 60): 563.3 J/(mol K)
Rotational constants (GHz): 0.475, 0.200, 0.181

40
FC(F)[C@@H](NC1CNCNC1)c1cccc2ccccc12 C16H19F2N3
H 0.75 -1.80 3.78
H -5.08 1.39 2.81
H -0.69 -2.13 -2.84
C -0.07 0.37 1.29
F 1.90 2.84 -0.60
H 1.70 -0.72 1.77
H -0.59 0.18 -2.36
H 2.16 1.98 1.18
H 3.28 -2.61 -2.51
H -3.69 -0.20 4.08
C 1.56 0.18 -2.03
C -3.29 0.31 3.21
H 0.38 -0.13 -3.81
C 0.29 -0.34 -2.73
C -1.95 0.03 2.83
C 1.30 -2.50 -2.97
C 0.13 -1.12 3.21
H 1.41 -2.34 -4.06
N 2.48 -2.05 -2.25
N 0.16 -1.76 -2.45
H -1.84 2.13 0.12
H -4.12 2.55 0.83
C -4.06 1.19 2.50
N 1.50 0.07 -0.58
C 0.57 0.99 0.07
C 2.74 -0.64 -2.53
C -1.16 -0.86 3.58
C -3.52 1.84 1.38
C 0.68 -0.50 2.06
H 2.87 -0.45 -3.61
F 0.53 3.14 1.07
H 1.16 -3.56 -2.78
C -1.41 0.67 1.68
H 1.23 -0.89 -0.37
H -1.59 -1.34 4.45
H 3.65 -0.33 -2.00
C 1.36 2.22 0.49
H 1.72 1.22 -2.30
H -0.21 1.34 -0.62
C -2.23 1.59 0.98